Enthalpies of isomers (calculated, gas phase, 298.15 K):

C11H10N2O3 (±1.1 kJ/mol)

| isomer | enthalpy above the lowest of these (kJ/mol) |
| --- | --- |
| N#CCCC(=O)O/N=C\Oc1ccccc1 | 0.0 |
| N#CCCC(=O)O/N=C/Oc1ccccc1 | 0.0 |

C11H13NO2 (±1 kJ/mol)

| isomer | enthalpy above the lowest of these (kJ/mol) |
| --- | --- |
| C#CC[C@@H]1C(=O)NC(=O)[C@H]1C1CCC1 | 0.0 |
| C#CC[C@@H]1C(=O)NC(=O)[C@@H]1C1CCC1 | 5.8 |

C5H8O (±1.2 kJ/mol)

| isomer | enthalpy above the lowest of these (kJ/mol) |
| --- | --- |
| CC(=O)C1CC1 | 0.0 |
| C[C@@H]1C[C@H]1C=O | 22.4 |

C14H18N2O2S (±1.2 kJ/mol)

| isomer | enthalpy above the lowest of these (kJ/mol) |
| --- | --- |
| O=[N+]([O-])c1ccc(C[C@@H]2CC[C@H]3CCS[C@@H]3C2)nc1 | 0.0 |
| O=[N+]([O-])c1ccc(C[C@@H]2CC[C@H]3CCS[C@H]3C2)nc1 | 0.2 |
| O=[N+]([O-])c1ccc(C[C@@H]2CC[C@@H]3CCS[C@@H]3C2)nc1 | 4.2 |
| O=[N+]([O-])c1ccc(C[C@@H]2CC[C@@H]3CCS[C@H]3C2)nc1 | 6.8 |

C8H13BrO (±0.8 kJ/mol)

| isomer | enthalpy above the lowest of these (kJ/mol) |
| --- | --- |
| CC(C)CC(=O)/C=C/CBr | 0.0 |
| CC(C)CC(=O)/C=C\CBr | 5.6 |

C14H16O3 (±1.1 kJ/mol)

| isomer | enthalpy above the lowest of these (kJ/mol) |
| --- | --- |
| C=CCC(=O)/C=C/[C@@H](O)c1ccc(OC)cc1 | 0.0 |
| C=CCC(=O)/C=C\[C@@H](O)c1ccc(OC)cc1 | 3.3 |

C6H9NO4 (±0.9 kJ/mol)

| isomer | enthalpy above the lowest of these (kJ/mol) |
| --- | --- |
| O=C(O)/C=N/C(=O)CCCO | 0.0 |
| O=C(O)/C=N\C(=O)CCCO | 2.4 |

C12H11N3O2 (±3 kJ/mol)

| isomer | enthalpy above the lowest of these (kJ/mol) |
| --- | --- |
| NC(=O)c1ccccc1NC(=O)c1cc[nH]c1 | 0.0 |
| O=C(Nc1ccccc1)c1ccncc1NO | 233.1 |
| O=C(Nc1ccccc1)c1cncc(NO)c1 | 239.1 |
| O=C(N[C@@H]1CCO1)c1cccc2cnncc12 | 264.8 |